Bond dissociation enthalpy by substituent (calculated, gas phase, 298.15 K, ±0.6 kcal/mol)

substituent	molecule	product	bond dissociation enthalpy (kcal/mol)
methoxycarbonyl	CCCOC(=O)c1cccc(C(=O)OC)c1	CC[CH]OC(=O)c1cccc(C(=O)OC)c1 + [H]	98.1
acetoxy	CCCOC(=O)c1cccc(OC(C)=O)c1	CC[CH]OC(=O)c1cccc(OC(C)=O)c1 + [H]	98.1
aminomethyl	CCCOC(=O)c1cccc(CN)c1	CC[CH]OC(=O)c1cccc(CN)c1 + [H]	97.9
tert-butyl	CCCOC(=O)c1cccc(C(C)(C)C)c1	CC[CH]OC(=O)c1cccc(C(C)(C)C)c1 + [H]	97.9
methylthio	CCCOC(=O)c1cccc(SC)c1	CC[CH]OC(=O)c1cccc(SC)c1 + [H]	98.0
ethyl	CCCOC(=O)c1cccc(CC)c1	CC[CH]OC(=O)c1cccc(CC)c1 + [H]	97.9
nitro	CCCOC(=O)c1cccc([N+](=O)[O-])c1	CC[CH]OC(=O)c1cccc([N+](=O)[O-])c1 + [H]	98.3
bromo	CCCOC(=O)c1cccc(Br)c1	CC[CH]OC(=O)c1cccc(Br)c1 + [H]	98.1
cyano	CCCOC(=O)c1cccc(C#N)c1	CC[CH]OC(=O)c1cccc(C#N)c1 + [H]	98.3
trifluoromethyl	CCCOC(=O)c1cccc(C(F)(F)F)c1	CC[CH]OC(=O)c1cccc(C(F)(F)F)c1 + [H]	98.2
isopropyl	CCCOC(=O)c1cccc(C(C)C)c1	CC[CH]OC(=O)c1cccc(C(C)C)c1 + [H]	98.0
amino	CCCOC(=O)c1cccc(N)c1	CC[CH]OC(=O)c1cccc(N)c1 + [H]	97.9

substituent	molecule	product	bond dissociation enthalpy (kcal/mol)
4-pyridyl	c1csc(CSCc2ccncc2)c1	[CH2]c1cccs1 + [S]Cc1ccncc1	62.4
trimethylsilyl	C[Si](C)(C)CSCc1cccs1	C[Si](C)(C)C[S] + [CH2]c1cccs1	57.1
carboxymethyl	O=C(O)CCSCc1cccs1	O=C(O)CC[S] + [CH2]c1cccs1	60.2
2-oxopropyl	CC(=O)CCSCc1cccs1	CC(=O)CC[S] + [CH2]c1cccs1	60.6
4-fluorophenyl	Fc1ccc(CSCc2cccs2)cc1	Fc1ccc(C[S])cc1 + [CH2]c1cccs1	62.3
H	CSCc1cccs1	C[S] + [CH2]c1cccs1	58.8

substituent	molecule	product	bond dissociation enthalpy (kcal/mol)
H	O=CCC(=O)c1ccc(C(F)(F)F)cc1	O=C[CH]C(=O)c1ccc(C(F)(F)F)cc1 + [H]	90.2
dihydroxyboryl	O=C(CC(=O)c1ccc(C(F)(F)F)cc1)B(O)O	O=C([CH]C(=O)c1ccc(C(F)(F)F)cc1)B(O)O + [H]	93.2
methyl	CC(=O)CC(=O)c1ccc(C(F)(F)F)cc1	CC(=O)[CH]C(=O)c1ccc(C(F)(F)F)cc1 + [H]	94.9
hydroxy	O=C(O)CC(=O)c1ccc(C(F)(F)F)cc1	O=C(O)[CH]C(=O)c1ccc(C(F)(F)F)cc1 + [H]	91.5
difluoromethyl	O=C(CC(=O)C(F)F)c1ccc(C(F)(F)F)cc1	O=C([CH]C(=O)C(F)F)c1ccc(C(F)(F)F)cc1 + [H]	93.2
vinyl	C=CC(=O)CC(=O)c1ccc(C(F)(F)F)cc1	C=CC(=O)[CH]C(=O)c1ccc(C(F)(F)F)cc1 + [H]	93.7
2-hydroxyethyl	O=C(CCO)CC(=O)c1ccc(C(F)(F)F)cc1	O=C([CH]C(=O)c1ccc(C(F)(F)F)cc1)CCO + [H]	92.7